Electron affinities of radicals, calculated (gas phase, 298.15 K, machine-learned potential, ±0.5 kcal/mol)

radical: anion | electron affinity (kcal/mol)
O[N]C1CCNCC1: O[N-]C1CCNCC1 | 9.4
[O]NC1CCNCC1: [O-]NC1CCNCC1 | 12.3
ONC1CC[N]CC1: ONC1CC[N-]CC1 | 22.0
[CH2]C(=O)NC(F)Cl: [CH2-]C(=O)NC(F)Cl | 52.7
CC(=O)[N]C(F)Cl: CC(=O)[N-]C(F)Cl | 83.6
C=CCOP([O])(=O)O: C=CCOP(=O)([O-])O | 101.0